Calculated positions (Å) and forces (eV/Å, ±0.009), distorted molecules. Atoms in the order of the SMILES, hydrogens last

**C[S@@](=O)[C@H](O)[C@H](O)CCN**

Energy above the relaxed shape: 1.516 eV

atom x y z Fx Fy Fz
C1 2.303 0.686 2.031 1.676 -1.184 1.952
S2 1.564 1.154 0.564 -0.526 0.415 -2.385
O3 2.062 0.214 -0.509 -0.155 0.372 0.712
C4 -0.164 0.678 0.984 1.126 -2.836 0.654
O5 -0.210 -0.692 1.434 0.188 -0.436 -2.324
C6 -1.126 0.982 -0.112 -2.681 -2.440 2.319
O7 -2.528 0.637 0.385 3.086 -3.540 1.647
C8 -0.960 0.503 -1.464 1.892 -0.369 -2.908
C9 -1.028 -0.994 -1.752 -1.791 0.805 3.435
N10 -0.007 -1.745 -1.079 -0.343 -2.306 1.285
H11 1.980 1.313 2.890 0.103 -0.451 -0.617
H12 2.171 -0.400 2.218 -0.396 0.682 -0.007
H13 3.404 0.788 1.893 -0.754 0.331 -0.006
H14 -0.341 1.267 1.860 -0.490 0.549 0.449
H15 -0.056 -1.330 0.548 -0.424 1.719 1.582
H16 -1.187 1.974 -0.114 -0.096 4.318 -0.379
H17 -2.271 -0.279 0.928 -1.266 3.304 -1.848
H18 0.046 0.790 -1.836 -0.297 0.249 0.303
H19 -1.645 1.081 -2.110 -0.003 -0.654 0.264
H20 -1.004 -1.160 -2.748 -0.223 -0.361 -3.259
H21 -1.998 -1.290 -1.310 0.302 -0.325 -0.589
H22 0.909 -1.462 -1.269 1.573 1.035 -0.426
H23 -0.007 -2.764 -1.288 -0.497 1.123 0.146

**C=CC[C@@H]1N[C@H]1c1ccncc1**

Energy above the relaxed shape: 1.779 eV

atom x y z Fx Fy Fz
C1 1.239 -0.063 -3.744 2.688 -3.067 0.643
C2 0.636 -0.824 -2.788 2.267 -0.535 -0.674
C3 -0.731 -0.576 -2.303 0.198 -3.684 0.503
C4 -0.765 0.149 -1.053 -2.391 0.597 4.618
N5 0.008 1.295 -0.776 1.383 1.383 -1.672
C6 0.333 0.142 0.067 0.658 -0.980 -3.909
C7 0.068 0.188 1.474 -0.643 0.450 -0.666
C8 -0.719 1.165 2.028 1.079 -2.915 1.887
C9 -0.986 0.997 3.390 -3.388 7.373 -0.247
N10 -0.560 0.190 4.258 2.306 -3.471 0.407
C11 0.241 -0.757 3.647 -0.499 -1.167 1.678
C12 0.501 -0.812 2.301 1.744 -1.914 0.605
H13 2.325 -0.335 -4.153 -2.541 0.726 1.132
H14 0.723 0.680 -4.256 -0.820 1.297 -0.718
H15 1.199 -1.681 -2.288 -0.678 1.317 -0.848
H16 -1.264 -0.072 -3.023 -1.360 1.379 -1.710
H17 -1.255 -1.598 -2.181 0.674 1.521 -0.055
H18 -1.765 0.279 -0.541 0.827 -0.499 -0.987
H19 0.656 1.369 -1.607 -0.266 0.168 1.567
H20 1.169 -0.453 -0.351 -0.229 0.381 0.990
H21 -1.142 1.896 1.475 -1.146 2.299 -1.481
H22 -1.592 1.965 3.838 1.078 -2.547 -0.940
H23 0.585 -1.588 4.302 -0.130 0.831 -0.486
H24 1.143 -1.658 1.923 -0.809 1.059 0.360